# Electron affinities of radicals (calculated, isolated molecules, 298.15 K, machine-learned potential, ±0.02 eV)

radical	anion	electron affinity (eV)
c1ccc2c(c1)[N]CO2	c1ccc2c(c1)[N-]CO2	1.478